**Bonds broken and formed, calculated (isolated molecules, 298.15 K, bond dissociation enthalpies in kJ/mol, ±2 kJ/mol)**

CC(=O)Oc1ncccc1C(C)=O + hydrogen peroxide, OO → peracetic acid, CC(=O)OO + CC(=O)c1cccnc1O
Broken: O-C in CC(=O)Oc1ncccc1C(C)=O 400.4, O-O in hydrogen peroxide, OO 209.5
Formed: O-O in peracetic acid, CC(=O)OO 191.6, C-O in CC(=O)c1cccnc1O 483.9
ΔH = 609.9 - 675.5 = -65.6 kJ/mol

CCCOC(F)(F)F + bromine, BrBr → CCC(Br)OC(F)(F)F + hydrogen bromide, Br
Broken: C-H in CCCOC(F)(F)F 415.3, Br-Br in bromine, BrBr 192.5
Formed: C-Br in CCC(Br)OC(F)(F)F 286.3, H-Br in hydrogen bromide, Br 364.7
ΔH = 607.8 - 651.0 = -43.2 kJ/mol